Calculated electron affinities of radicals (isolated molecules, 298.15 K, ±0.4 kcal/mol):

| radical | anion | electron affinity (kcal/mol) |
| --- | --- | --- |
| N#C[C]1CC(=O)N1 | N#C[C-]1CC(=O)N1 | 38.5 |
| N#CC1[CH]C(=O)N1 | N#CC1[CH-]C(=O)N1 | 57.8 |
| N#CC1CC(=O)[N]1 | N#CC1CC(=O)[N-]1 | 82.3 |
| [C]#CN(F)C(=O)O | [C-]#CN(F)C(=O)O | 85.2 |
| C#CN(F)C([O])=O | C#CN(F)C(=O)[O-] | 102.8 |
| O=C([CH]Cc1ccccc1)Nc1cccc(O)c1 | O=C([CH-]Cc1ccccc1)Nc1cccc(O)c1 | 48.5 |
| O=C(CCc1ccccc1)[N]c1cccc(O)c1 | O=C(CCc1ccccc1)[N-]c1cccc(O)c1 | 64.8 |
| [O]c1cccc(NC(=O)CCc2ccccc2)c1 | O=C(CCc1ccccc1)Nc1cccc([O-])c1 | 58.4 |